Reaction thermochemistry (computed, isolated molecules, 298.15 K, ±0.6 kcal/mol)

{"reaction": "FC1CC1C(F)(F)F + ClCl (chlorine) → FC1CC1(Cl)C(F)(F)F + Cl (hydrogen chloride)", "type": "chlorination of a saturated carbon", "reaction_enthalpy_kcal_per_mol": -21.7, "gibbs_energy_of_reaction_kcal_per_mol": -20.8}
{"reaction": "N#CCC(=O)CCN + ClCl (chlorine) → N#CCC(=O)C(Cl)CN + Cl (hydrogen chloride)", "type": "chlorination of a saturated carbon", "reaction_enthalpy_kcal_per_mol": -27.2, "gibbs_energy_of_reaction_kcal_per_mol": -26.5}
{"reaction": "N#CCC(N)CC1CC1 + C (methane) → C#N (hydrogen cyanide) + CCC(N)CC1CC1", "type": "exchange of groups with methane", "reaction_enthalpy_kcal_per_mol": 11.5, "gibbs_energy_of_reaction_kcal_per_mol": 10.8}
{"reaction": "CS(=O)C1NC1CCO → C=CC1NC1S(C)=O + O (water)", "type": "loss of water", "reaction_enthalpy_kcal_per_mol": 9.8, "gibbs_energy_of_reaction_kcal_per_mol": -1.8}